Conformers (computed, gas phase, atoms numbered as in the SMILES, hydrogens last, machine-learned potential, ±0.4 kJ/mol):

C=C/C=C\C=C\CN

conformer: shape | energy above the lowest (kJ/mol)
- 1: C1-C2-C3-C4 180°; C3-C4-C5-C6 180°; C5-C6-C7-N8 -124°; C6-C7-N8-H18 66° | 0.0
- 2: C1-C2-C3-C4 180°; C3-C4-C5-C6 180°; C5-C6-C7-N8 -116°; C6-C7-N8-H18 -63° | 0.2
- 3: C1-C2-C3-C4 179°; C3-C4-C5-C6 -180°; C5-C6-C7-N8 -6°; C6-C7-N8-H18 175° | 0.7
- 4: C1-C2-C3-C4 -180°; C3-C4-C5-C6 -180°; C5-C6-C7-N8 -122°; C6-C7-N8-H18 -61° | 6.8
- 5: C1-C2-C3-C4 -42°; C3-C4-C5-C6 175°; C5-C6-C7-N8 -124°; C6-C7-N8-H18 -176° | 13.2

C=C/C=C/C=C\N(C)C

- 1: C1-C2-C3-C4 -179°; C3-C4-C5-C6 179°; C5-C6-N7-C8 149° | 0.0
- 2: C1-C2-C3-C4 -179°; C3-C4-C5-C6 18°; C5-C6-N7-C8 -174° | 10.8
- 3: C1-C2-C3-C4 27°; C3-C4-C5-C6 -180°; C5-C6-N7-C8 150° | 13.0

C=C/C=C\C=C\N(C)C

- 1: C1-C2-C3-C4 -180°; C3-C4-C5-C6 -180°; C5-C6-N7-C8 9° | 0.0
- 2: C1-C2-C3-C4 -173°; C3-C4-C5-C6 38°; C5-C6-N7-C8 -6° | 13.0
- 3: C1-C2-C3-C4 -37°; C3-C4-C5-C6 177°; C5-C6-N7-C8 -150° | 13.3
- 4: C1-C2-C3-C4 171°; C3-C4-C5-C6 -40°; C5-C6-N7-C8 -151° | 15.5